Calculated conformers (gas phase, atoms numbered as in the SMILES, hydrogens last, ±0.004 eV):

CC(=O)/C=C/C=C\C=C/[SiH3]:

conformer: shape | relative energy (eV)
1: C1-C2-C4-C5 1°; C4-C5-C6-C7 -180°; C6-C7-C8-C9 -179° | 0.000
2: C1-C2-C4-C5 179°; C4-C5-C6-C7 180°; C6-C7-C8-C9 -178° | 0.002
3: C1-C2-C4-C5 0°; C4-C5-C6-C7 174°; C6-C7-C8-C9 -52° | 0.081
4: C1-C2-C4-C5 -1°; C4-C5-C6-C7 39°; C6-C7-C8-C9 -173° | 0.140

CC(=O)/C=C/C=C\C=C\[SiH3]:

1: C1-C2-C4-C5 0°; C4-C5-C6-C7 -180°; C6-C7-C8-C9 180° | 0.000
2: C1-C2-C4-C5 -180°; C4-C5-C6-C7 -180°; C6-C7-C8-C9 -180° | 0.007
3: C1-C2-C4-C5 -1°; C4-C5-C6-C7 -175°; C6-C7-C8-C9 43° | 0.127
4: C1-C2-C4-C5 -180°; C4-C5-C6-C7 -172°; C6-C7-C8-C9 41° | 0.147
5: C1-C2-C4-C5 -1°; C4-C5-C6-C7 39°; C6-C7-C8-C9 -175° | 0.149